Computed bond strengths (isolated molecules, 298.15 K, ±2 kJ/mol)

C=CCCC[N+](C)(C)[O-]

bond: radicals formed | bond dissociation enthalpy (kJ/mol)
C-H: [CH]=CCCC[N+](C)(C)[O-] + hydrogen atom ([H]) | 460.5
C-H: C=[C]CCC[N+](C)(C)[O-] + hydrogen atom ([H]) | 449.7
C-H: [CH2][N+](C)([O-])CCCC=C + hydrogen atom ([H]) | 424.6
C-H: C=CCC[CH][N+](C)(C)[O-] + hydrogen atom ([H]) | 419.0
C-C: vinyl radical ([CH]=C) + [CH2]CC[N+](C)(C)[O-] | 418.8
C-H: C=CC[CH]C[N+](C)(C)[O-] + hydrogen atom ([H]) | 407.5
C-C: [CH2]CC=C + [CH2][N+](C)(C)[O-] | 378.8
C-H: C=C[CH]CC[N+](C)(C)[O-] + hydrogen atom ([H]) | 363.0
C-C: allyl radical ([CH2]C=C) + [CH2]C[N+](C)(C)[O-] | 311.5

CN(C)COC(=O)CC(N)=O

N-H: CN(C)COC(=O)CC([NH])=O + hydrogen atom ([H]) | 480.7
C-O: CN(C)C[O] + NC(=O)C[C]=O | 424.4
C-N: CN(C)COC(=O)C[C]=O + amino radical ([NH2]) | 423.2
C-H: CN(C)[CH]OC(=O)CC(N)=O + hydrogen atom ([H]) | 402.9
C-H: [CH2]N(C)COC(=O)CC(N)=O + hydrogen atom ([H]) | 394.6
C-H: CN(C)COC(=O)[CH]C(N)=O + hydrogen atom ([H]) | 388.9
C-C: CN(C)CO[C]=O + [CH2]C(N)=O | 372.6
C-O: [CH2]N(C)C + NC(=O)CC([O])=O | 368.8
C-N: C[N]C + [CH2]OC(=O)CC(N)=O | 353.6
C-C: [CH2]C(=O)OCN(C)C + N[C]=O | 353.6
C-N: methyl radical ([CH3]) + C[N]COC(=O)CC(N)=O | 342.5

C=COCC=Cc1ccc(C)cc1

C-C: [CH]=CCOC=C + Cc1cc[c]cc1 | 491.0
C-H: C=COCC=Cc1[c]cc(C)cc1 + hydrogen atom ([H]) | 471.7
C-H: [CH]=COCC=Cc1ccc(C)cc1 + hydrogen atom ([H]) | 471.6
C-H: C=COCC=Cc1c[c]c(C)cc1 + hydrogen atom ([H]) | 470.9
C-H: C=COC[C]=Cc1ccc(C)cc1 + hydrogen atom ([H]) | 460.2
C-H: C=[C]OCC=Cc1ccc(C)cc1 + hydrogen atom ([H]) | 458.7
C-H: C=COCC=[C]c1ccc(C)cc1 + hydrogen atom ([H]) | 435.3
C-C: C=COCC=Cc1cc[c]cc1 + methyl radical ([CH3]) | 433.3
C-O: vinyl radical ([CH]=C) + Cc1ccc(C=CC[O])cc1 | 422.5
C-C: [CH2]OC=C + [CH]=Cc1ccc(C)cc1 | 415.1
C-H: [CH2]c1ccc(C=CCOC=C)cc1 + hydrogen atom ([H]) | 368.5
C-H: C=CO[CH]C=Cc1ccc(C)cc1 + hydrogen atom ([H]) | 328.1
C-O: C=C[O] + [CH2]C=Cc1ccc(C)cc1 | 192.6

Cc1ccncc1Cl

C-H: Cc1[c]cncc1Cl + hydrogen atom ([H]) | 472.8
C-H: Cc1ccn[c]c1Cl + hydrogen atom ([H]) | 454.0
C-H: Cc1c[c]ncc1Cl + hydrogen atom ([H]) | 452.4
C-C: methyl radical ([CH3]) + Clc1[c]ccnc1 | 444.5
C-Cl: Cc1[c]cncc1 + chlorine atom ([Cl]) | 407.3
C-H: [CH2]c1ccncc1Cl + hydrogen atom ([H]) | 381.8